**Bond strengths, computed (gas phase, 298.15 K, some bonds left out, ±0.02 eV)**

**OCc1ccc(F)s1**

| bond | radicals formed | bond dissociation enthalpy (eV) |
| --- | --- | --- |
| C-O | [OH] + [CH2]c1ccc(F)s1 | 3.407 |
| C-C | [CH2]O + Fc1cc[c]s1 | 4.540 |
| C-F | OCc1cc[c]s1 + [F] | 5.378 |
| O-H | [O]Cc1ccc(F)s1 + [H] | 4.618 |
| C-H | O[CH]c1ccc(F)s1 + [H] | 3.582 |
| C-H | OCc1[c]cc(F)s1 + [H] | 5.003 |
| C-H | OCc1c[c]c(F)s1 + [H] | 5.109 |

**CC(C)C1CCCC1O**

| bond | radicals formed | bond dissociation enthalpy (eV) |
| --- | --- | --- |
| C-C | [CH3] + C[CH]C1CCCC1O | 3.787 |
| C-C | C[CH]C + OC1[CH]CCC1 | 3.676 |
| C-O | CC(C)C1[CH]CCC1 + [OH] | 4.040 |
| C-H | [CH2]C(C)C1CCCC1O + [H] | 4.410 |
| C-H | C[C](C)C1CCCC1O + [H] | 4.186 |
| C-H | CC(C)[C]1CCCC1O + [H] | 4.154 |
| C-H | CC(C)C1[CH]CCC1O + [H] | 4.212 |
| C-H | CC(C)C1C[CH]CC1O + [H] | 4.186 |
| C-H | CC(C)C1CC[CH]C1O + [H] | 4.212 |
| C-H | CC(C)C1CCC[C]1O + [H] | 4.066 |
| O-H | CC(C)C1CCCC1[O] + [H] | 4.536 |

**Cc1ccncc1O**

| bond | radicals formed | bond dissociation enthalpy (eV) |
| --- | --- | --- |
| C-C | [CH3] + Oc1[c]ccnc1 | 4.552 |
| C-O | Cc1[c]cncc1 + [OH] | 4.843 |
| C-H | [CH2]c1ccncc1O + [H] | 3.927 |
| C-H | Cc1[c]cncc1O + [H] | 4.898 |
| C-H | Cc1c[c]ncc1O + [H] | 4.695 |
| C-H | Cc1ccn[c]c1O + [H] | 4.603 |
| O-H | Cc1ccncc1[O] + [H] | 3.763 |

**C#CCC(C)CS**

| bond | radicals formed | bond dissociation enthalpy (eV) |
| --- | --- | --- |
| C-C | [C]#C + [CH2]C(C)CS | 5.487 |
| C-C | C#C[CH2] + C[CH]CS | 3.349 |
| C-C | C#CC[CH]CS + [CH3] | 3.854 |
| C-C | C#CC[CH]C + [CH2]S | 3.639 |
| C-S | C#CCC([CH2])C + [SH] | 3.284 |
| C-H | [C]#CCC(C)CS + [H] | 5.771 |
| C-H | C#C[CH]C(C)CS + [H] | 3.891 |
| C-H | C#CC[C](C)CS + [H] | 4.178 |
| C-H | C#CCC([CH2])CS + [H] | 4.425 |
| C-H | C#CCC(C)[CH]S + [H] | 4.130 |
| S-H | C#CCC(C)C[S] + [H] | 3.773 |

**CC(=O)NCNCC#N**

| bond | radicals formed | bond dissociation enthalpy (eV) |
| --- | --- | --- |
| C-C | [CH3] + N#CCNCN[C]=O | 3.936 |
| C-N | C[C]=O + N#CCNC[NH] | 4.296 |
| C-N | CC([NH])=O + [CH2]NCC#N | 4.085 |
| C-N | [CH2]NC(C)=O + N#CC[NH] | 3.624 |
| C-N | CC(=O)NC[NH] + [CH2]C#N | 3.360 |
| C-H | [CH2]C(=O)NCNCC#N + [H] | 4.288 |
| N-H | CC(=O)[N]CNCC#N + [H] | 4.733 |
| C-H | CC(=O)N[CH]NCC#N + [H] | 4.183 |
| N-H | CC(=O)NC[N]CC#N + [H] | 4.335 |
| C-H | CC(=O)NCN[CH]C#N + [H] | 3.568 |

**O=C=Cc1ccncc1**

| bond | radicals formed | bond dissociation enthalpy (eV) |
| --- | --- | --- |
| C-C | [CH]=C=O + [c]1ccncc1 | 4.697 |
| C-H | O=C=[C]c1ccncc1 + [H] | 4.329 |
| C-H | O=C=Cc1[c]cncc1 + [H] | 4.910 |
| C-H | O=C=Cc1c[c]ncc1 + [H] | 4.652 |

**OCCCCCS**

| bond | radicals formed | bond dissociation enthalpy (eV) |
| --- | --- | --- |
| C-O | [OH] + [CH2]CCCCS | 4.072 |
| C-C | [CH2]O + [CH2]CCCS | 3.730 |
| C-C | [CH2]CO + [CH2]CCS | 3.855 |
| C-C | [CH2]CCO + [CH2]CS | 3.819 |
| C-C | [CH2]CCCO + [CH2]S | 3.605 |
| C-S | [CH2]CCCCO + [SH] | 3.235 |
| O-H | [O]CCCCCS + [H] | 4.530 |
| C-H | O[CH]CCCCS + [H] | 4.119 |
| C-H | OC[CH]CCCS + [H] | 4.305 |
| C-H | OCC[CH]CCS + [H] | 4.289 |
| C-H | OCCC[CH]CS + [H] | 4.121 |
| C-H | OCCCC[CH]S + [H] | 4.080 |
| S-H | OCCCCC[S] + [H] | 3.752 |